Cube of single atoms of C, Cl and Mg, C8Cl4Mg7, computed

Start (Å):
Cl 0.16 -0.10 0.13
Mg 2.36 0.07 -0.01
C 4.65 -0.01 0.02
C 4.94 2.11 -0.01
C 4.87 4.35 -0.02
Mg 3.03 4.79 0.03
Mg 0.69 4.82 0.07
C -0.03 3.43 0.07
Mg -0.02 0.02 3.61
Cl 3.38 -0.01 4.90
C 4.88 0.73 4.89
C 4.79 3.10 4.94
C 4.32 4.96 4.90
Mg 2.12 4.91 4.91
Mg 0.00 4.62 4.86
C -0.07 2.41 4.93
Cl 4.93 -0.03 2.43
Mg 4.88 4.89 2.42
Cl -0.04 4.87 2.45

Relaxed: C8Cl3Mg5 and Mg2Cl
Energy released: 40.9 eV, ±2%

Heated to 2200 K, 1.5 ps at each temperature: C8Cl4Mg6 and Mg


Tree of single atoms of C, H and N, C4H6N2

Start (Å):
H -0.10 -0.02 -0.03
H 0.02 1.20 -0.01
H -0.06 2.47 0.07
H -0.10 3.66 0.00
H -0.01 4.94 -0.03
H -0.08 6.35 0.11
C -2.70 2.64 -0.00
C -1.36 2.23 -0.17
C 1.37 2.15 0.05
C 2.61 2.51 0.01
N -1.70 4.93 0.04
N 1.84 4.79 0.02

Relaxed: H3N, C2H, C2N and H2
Energy released: 1908 kJ/mol, ±2%